Computed geometry and vibrations of C#CN([C@]12C[C@@H](C(=O)O)CC[C@@]1(Cl)C2)S(=O)(=O)c1csnn1, C12H12ClN3O4S2 (isolated molecules, Å, at the energy minimum):

34
C#CN([C@]12C[C@@H](C(=O)O)CC[C@@]1(Cl)C2)S(=O)(=O)c1csnn1 C12H12ClN3O4S2
C -1.388 -0.020 1.559
N 1.257 0.126 -1.013
S -1.040 -1.433 -5.067
C -2.493 -0.943 2.000
H -4.246 -0.916 2.641
H 0.692 0.324 -5.011
H 1.842 -0.774 2.193
H 3.892 -1.910 -2.417
O -2.418 -2.141 2.093
S 0.395 1.088 -2.051
C -0.413 -0.759 0.652
N -1.350 -0.902 -2.679
C 2.009 -0.111 1.355
O -0.601 1.707 -1.249
H -0.255 2.477 1.991
C 2.243 -0.635 -1.529
N -1.810 -1.686 -3.584
H 3.011 -0.102 0.953
O -3.607 -0.259 2.337
Cl 2.125 2.523 0.579
O 1.290 1.818 -2.876
H -0.902 -0.977 -0.296
C 3.111 -1.321 -2.006
H 0.887 1.974 3.231
H -0.162 -1.717 1.109
H -0.167 -0.277 3.318
C -0.369 -0.072 -3.131
C 0.306 1.625 2.377
C -0.049 -0.223 -4.453
C 0.866 0.024 0.382
C -0.675 0.537 2.795
H -1.400 0.963 3.488
C 1.251 1.177 1.293
H -1.837 0.815 1.018

Frequencies (harmonic, cm-1): 25, 26, 33, 38, 43, 70, 82, 96, 120, 153, 166, 183, 207, 213, 258, 273, 285, 324, 330, 338, 379, 388, 401, 420, 441, 469, 488, 508, 512, 526, 541, 565, 566, 596, 607, 637, 653, 689, 691, 707, 756, 781, 812, 827, 863, 874, 896, 911, 928, 965, 967, 988, 1012, 1040, 1049, 1079, 1086, 1099, 1135, 1148, 1176, 1199, 1208, 1220, 1255, 1285, 1292, 1295, 1311, 1315, 1337, 1374, 1382, 1389, 1396, 1434, 1438, 1476, 1480, 1495, 1501, 1514, 1812, 2200, 3037, 3046, 3059, 3074, 3092, 3102, 3123, 3136, 3235, 3269, 3468, 3768
Zero-point energy: 150.8 kcal/mol
Entropy at 298.15 K (vibrations below 60 cm^-1 counted as 60): 629.8 J/(mol K)
Rotational constants (GHz): 0.307, 0.197, 0.143